**Enthalpies of isomers of C11H18N6O3, computed (gas phase, 298.15 K, ±0.013 eV)**

{"isomer": "NCO[C@H]1CCC[C@@H](NC(=O)c2ncnc(NO)n2)C1", "relative_enthalpy_ev": 0.000}
{"isomer": "NCO[C@H]1CCC[C@H](NC(=O)c2ncnc(NO)n2)C1", "relative_enthalpy_ev": 0.081}